## Tautomers, computed (gas phase, 298.15 K, machine-learned potential, ±0.02 eV)

tautomer A: tautomer B | ΔH (A to B) (eV) | ΔG (A to B) (eV) | B at equilibrium (%)
O=C(O)N1CCC([N+](=O)[O-])CC1: O=C(O)N1CCC(=[N+]([O-])O)CC1 | 0.494 | 0.481 | <1
O=CC1CCN(C(=O)O)CC1: O=C(O)N1CCC(=CO)CC1 | 0.325 | 0.334 | <1
O=CC1CCN(C(F)(F)F)CC1: OC=C1CCN(C(F)(F)F)CC1 | 0.330 | 0.326 | <1
O=CC1CCN(C2CC2)CC1: OC=C1CCN(C2CC2)CC1 | 0.342 | 0.349 | <1
O=CC1CCN(C=O)CC1: O=CN1CCC(=CO)CC1 | 0.324 | 0.318 | <1
O=CC1CCN(CO)CC1: OC=C1CCN(CO)CC1 | 0.341 | 0.350 | <1
O=CC1CCN(Cl)CC1: OC=C1CCN(Cl)CC1 | 0.335 | 0.341 | <1
O=CC1CCN(c2ccccc2)CC1: OC=C1CCN(c2ccccc2)CC1 | 0.174 | 0.172 | <1